Bond dissociation enthalpy by substituent (computed, isolated molecules, 298.15 K, from a machine-learned potential, ±0.5 kcal/mol):

{"substituent": "aminomethyl", "molecule": "CC(CCN)CS(C)(=O)=O", "product": "[CH3] + CS(=O)(=O)C[CH]CCN", "bond_dissociation_enthalpy_kcal_per_mol": 83.9}
{"substituent": "benzyl", "molecule": "CC(CCc1ccccc1)CS(C)(=O)=O", "product": "[CH3] + CS(=O)(=O)C[CH]CCc1ccccc1", "bond_dissociation_enthalpy_kcal_per_mol": 84.4}
{"substituent": "tert-butyl", "molecule": "CC(CC(C)(C)C)CS(C)(=O)=O", "product": "[CH3] + CC(C)(C)C[CH]CS(C)(=O)=O", "bond_dissociation_enthalpy_kcal_per_mol": 84.5}
{"substituent": "hydroxymethyl", "molecule": "CC(CCO)CS(C)(=O)=O", "product": "[CH3] + CS(=O)(=O)C[CH]CCO", "bond_dissociation_enthalpy_kcal_per_mol": 84.9}
{"substituent": "bromo", "molecule": "CC(CBr)CS(C)(=O)=O", "product": "[CH3] + CS(=O)(=O)C[CH]CBr", "bond_dissociation_enthalpy_kcal_per_mol": 85.5}
{"substituent": "trifluoromethyl", "molecule": "CC(CC(F)(F)F)CS(C)(=O)=O", "product": "[CH3] + CS(=O)(=O)C[CH]CC(F)(F)F", "bond_dissociation_enthalpy_kcal_per_mol": 86.0}
{"substituent": "ethyl", "molecule": "CCCC(C)CS(C)(=O)=O", "product": "CCC[CH]CS(C)(=O)=O + [CH3]", "bond_dissociation_enthalpy_kcal_per_mol": 86.1}
{"substituent": "H", "molecule": "CC(C)CS(C)(=O)=O", "product": "[CH3] + C[CH]CS(C)(=O)=O", "bond_dissociation_enthalpy_kcal_per_mol": 86.1}
{"substituent": "methylsulfonyl", "molecule": "CC(CS(C)(=O)=O)CS(C)(=O)=O", "product": "[CH3] + CS(=O)(=O)C[CH]CS(C)(=O)=O", "bond_dissociation_enthalpy_kcal_per_mol": 86.5}
{"substituent": "cyclopropyl", "molecule": "CC(CC1CC1)CS(C)(=O)=O", "product": "[CH3] + CS(=O)(=O)C[CH]CC1CC1", "bond_dissociation_enthalpy_kcal_per_mol": 86.5}
{"substituent": "mercapto", "molecule": "CC(CS)CS(C)(=O)=O", "product": "[CH3] + CS(=O)(=O)C[CH]CS", "bond_dissociation_enthalpy_kcal_per_mol": 86.7}
{"substituent": "chloro", "molecule": "CC(CCl)CS(C)(=O)=O", "product": "[CH3] + CS(=O)(=O)C[CH]CCl", "bond_dissociation_enthalpy_kcal_per_mol": 87.3}
{"substituent": "vinyl", "molecule": "C=CCC(C)CS(C)(=O)=O", "product": "C=CC[CH]CS(C)(=O)=O + [CH3]", "bond_dissociation_enthalpy_kcal_per_mol": 87.3}
{"substituent": "hydroxy", "molecule": "CC(CO)CS(C)(=O)=O", "product": "[CH3] + CS(=O)(=O)C[CH]CO", "bond_dissociation_enthalpy_kcal_per_mol": 87.4}
{"substituent": "amino", "molecule": "CC(CN)CS(C)(=O)=O", "product": "[CH3] + CS(=O)(=O)C[CH]CN", "bond_dissociation_enthalpy_kcal_per_mol": 87.4}
{"substituent": "methylthio", "molecule": "CSCC(C)CS(C)(=O)=O", "product": "CSC[CH]CS(C)(=O)=O + [CH3]", "bond_dissociation_enthalpy_kcal_per_mol": 87.5}
{"substituent": "formyl", "molecule": "CC(CC=O)CS(C)(=O)=O", "product": "[CH3] + CS(=O)(=O)C[CH]CC=O", "bond_dissociation_enthalpy_kcal_per_mol": 87.9}
{"substituent": "fluoro", "molecule": "CC(CF)CS(C)(=O)=O", "product": "[CH3] + CS(=O)(=O)C[CH]CF", "bond_dissociation_enthalpy_kcal_per_mol": 88.2}
{"substituent": "ethynyl", "molecule": "C#CCC(C)CS(C)(=O)=O", "product": "C#CC[CH]CS(C)(=O)=O + [CH3]", "bond_dissociation_enthalpy_kcal_per_mol": 88.2}
{"substituent": "methoxy", "molecule": "COCC(C)CS(C)(=O)=O", "product": "COC[CH]CS(C)(=O)=O + [CH3]", "bond_dissociation_enthalpy_kcal_per_mol": 88.3}